Conformers, calculated (gas phase, atoms numbered as in the SMILES, hydrogens last, ±0.4 kJ/mol):

O=C(NO)[C@]12CCCC[C@]13CCC[C@]3(B(O)O)CO[C@@H]2B(O)O

| conformer | shape | relative energy (kJ/mol) |
| --- | --- | --- |
| 1 | O1-C2-N3-O4 11°; C2-N3-O4-H25 -6°; O1-C2-C5-C6 62°; C13-C14-B15-O16 31°; C14-B15-O16-H40 -178°; hydrogen bond N3-H···O19 2.12 Å; hydrogen bond O4-H···O1 1.89 Å; hydrogen bond O17-H···O19 1.99 Å; hydrogen bond O23-H···O19 2.11 Å | 0.0 |
| 2 | O1-C2-N3-O4 8°; C2-N3-O4-H25 -1°; O1-C2-C5-C6 -155°; C13-C14-B15-O16 -151°; C14-B15-O16-H40 -6°; hydrogen bond O4-H···O1 1.87 Å; hydrogen bond O16-H···O19 2.19 Å; hydrogen bond O23-H···O19 2.21 Å | 2.2 |
| 3 | O1-C2-N3-O4 9°; C2-N3-O4-H25 -3°; O1-C2-C5-C6 -140°; C13-C14-B15-O16 -137°; C14-B15-O16-H40 -3°; hydrogen bond O4-H···O1 1.90 Å; hydrogen bond O23-H···O19 2.09 Å | 16.0 |
| 4 | O1-C2-N3-O4 7°; C2-N3-O4-H25 0°; O1-C2-C5-C6 -155°; C13-C14-B15-O16 -151°; C14-B15-O16-H40 -6°; hydrogen bond O4-H···O1 1.89 Å; hydrogen bond O16-H···O19 2.23 Å; hydrogen bond O22-H···O19 2.14 Å | 26.4 |
| 5 | O1-C2-N3-O4 13°; C2-N3-O4-H25 -4°; O1-C2-C5-C6 128°; C13-C14-B15-O16 -131°; C14-B15-O16-H40 175°; hydrogen bond O4-H···O1 1.89 Å | 74.4 |

O=C(NO)[C@]12CCCC[C@]13CCC[C@@]3(B(O)O)CO[C@@H]2B(O)O

| conformer | shape | relative energy (kJ/mol) |
| --- | --- | --- |
| 1 | O1-C2-N3-O4 10°; C2-N3-O4-H25 -5°; O1-C2-C5-C6 45°; C13-C14-B15-O16 -44°; C14-B15-O16-H40 178°; hydrogen bond N3-H···O17 2.22 Å; hydrogen bond O4-H···O1 1.91 Å; hydrogen bond O17-H···O19 1.95 Å | 0.0 |
| 2 | O1-C2-N3-O4 149°; C2-N3-O4-H25 115°; O1-C2-C5-C6 -109°; C13-C14-B15-O16 -25°; C14-B15-O16-H40 178°; hydrogen bond O17-H···O19 1.95 Å; hydrogen bond O22-H···O19 2.13 Å | 0.6 |
| 3 | O1-C2-N3-O4 10°; C2-N3-O4-H25 -7°; O1-C2-C5-C6 -98°; C13-C14-B15-O16 153°; C14-B15-O16-H40 8°; hydrogen bond O4-H···O1 1.93 Å; hydrogen bond O16-H···O19 1.92 Å; hydrogen bond O23-H···O19 2.08 Å | 1.5 |
| 4 | O1-C2-N3-O4 10°; C2-N3-O4-H25 -6°; O1-C2-C5-C6 -150°; C13-C14-B15-O16 127°; C14-B15-O16-H40 30°; hydrogen bond O4-H···O1 1.91 Å; hydrogen bond O16-H···O19 1.94 Å | 17.5 |
| 5 | O1-C2-N3-O4 -8°; C2-N3-O4-H25 4°; O1-C2-C5-C6 30°; C13-C14-B15-O16 -56°; C14-B15-O16-H40 -180°; hydrogen bond N3-H···O19 2.14 Å; hydrogen bond N3-H···O22 2.27 Å; hydrogen bond O4-H···O1 1.91 Å | 23.2 |

O=C(NO)NN(CCS)c1nnns1

| conformer | shape | relative energy (kJ/mol) |
| --- | --- | --- |
| 1 | O1-C2-N3-O4 158°; C2-N3-O4-H16 121°; O1-C2-N5-N6 -11°; C2-N5-N6-C7 -74°; N5-N6-C7-C8 -95° | 0.0 |
| 2 | O1-C2-N3-O4 161°; C2-N3-O4-H16 122°; O1-C2-N5-N6 -19°; C2-N5-N6-C7 108°; N5-N6-C7-C8 -76° | 1.7 |
| 3 | O1-C2-N3-O4 -161°; C2-N3-O4-H16 -128°; O1-C2-N5-N6 -15°; C2-N5-N6-C7 -73°; N5-N6-C7-C8 -95° | 2.9 |
| 4 | O1-C2-N3-O4 -15°; C2-N3-O4-H16 10°; O1-C2-N5-N6 159°; C2-N5-N6-C7 -87°; N5-N6-C7-C8 -85°; hydrogen bond O4-H···O1 1.97 Å | 6.6 |
| 5 | O1-C2-N3-O4 -14°; C2-N3-O4-H16 6°; O1-C2-N5-N6 -167°; C2-N5-N6-C7 -119°; N5-N6-C7-C8 141°; hydrogen bond O4-H···O1 1.98 Å | 9.3 |

O=C(NO)c1cccc(B(O)O)c1

| conformer | shape | relative energy (kJ/mol) |
| --- | --- | --- |
| 1 | O1-C2-N3-O4 10°; C2-N3-O4-H15 -4°; O1-C2-C5-C6 -19°; C8-C9-B10-O11 -177°; C9-B10-O11-H19 -179°; hydrogen bond O4-H···O1 1.92 Å | 0.0 |
| 2 | O1-C2-N3-O4 10°; C2-N3-O4-H15 -4°; O1-C2-C5-C6 -18°; C8-C9-B10-O11 -180°; C9-B10-O11-H19 -180°; hydrogen bond O4-H···O1 1.92 Å | 6.5 |
| 3 | O1-C2-N3-O4 -10°; C2-N3-O4-H15 3°; O1-C2-C5-C6 -157°; C8-C9-B10-O11 -179°; C9-B10-O11-H19 -180°; hydrogen bond O4-H···O1 1.91 Å | 8.7 |
| 4 | O1-C2-N3-O4 -144°; C2-N3-O4-H15 -120°; O1-C2-C5-C6 31°; C8-C9-B10-O11 178°; C9-B10-O11-H19 179° | 26.2 |